## Conformers, calculated (isolated molecules, atoms numbered as in the SMILES, hydrogens last, machine-learned potential, ±0.4 kJ/mol)

### CO[C@H]1CSC[C@H]2CC[C@@H](NN)O[C@@H]21

| conformer | shape | relative energy (kJ/mol) |
| --- | --- | --- |
| 1 | C1-O2-C3-C4 138°; C9-C10-N11-N12 60°; C10-N11-N12-H30 93°; O2 on C3 equatorial; C8 on C7 equatorial; O13 on C14 equatorial; C6 on C7 equatorial; N11 on C10 axial; C3 on C14 equatorial | 0.00 |
| 2 | C1-O2-C3-C4 138°; C9-C10-N11-N12 72°; C10-N11-N12-H30 31° | 4.45 |
| 3 | C1-O2-C3-C4 145°; C9-C10-N11-N12 -74°; C10-N11-N12-H30 -85°; O2 on C3 equatorial; C8 on C7 equatorial; O13 on C14 equatorial; C6 on C7 equatorial; N11 on C10 axial; C3 on C14 equatorial | 10.51 |
| 4 | C1-O2-C3-C4 -75°; C9-C10-N11-N12 67°; C10-N11-N12-H30 -157° | 15.09 |
| 5 | C1-O2-C3-C4 -80°; C9-C10-N11-N12 -77°; C10-N11-N12-H30 -84°; O2 on C3 equatorial; C8 on C7 equatorial; O13 on C14 equatorial; C6 on C7 equatorial; N11 on C10 axial; C3 on C14 equatorial | 16.59 |

### CCC(C)(C)c1ccc(C)cc1

| conformer | shape | relative energy (kJ/mol) |
| --- | --- | --- |
| 1 | C1-C2-C3-C4 178°; C2-C3-C6-C7 -122° | 0.00 |
| 2 | C1-C2-C3-C4 60°; C2-C3-C6-C7 111° | 4.85 |

### [SiH3]CCCCc1ccccc1

| conformer | shape | relative energy (kJ/mol) |
| --- | --- | --- |
| 1 | Si1-C2-C3-C4 179°; C2-C3-C4-C5 -179°; C3-C4-C5-C6 -64°; C4-C5-C6-C7 -72° | 0.00 |
| 2 | Si1-C2-C3-C4 -178°; C2-C3-C4-C5 -178°; C3-C4-C5-C6 -178°; C4-C5-C6-C7 -87° | 0.38 |
| 3 | Si1-C2-C3-C4 -177°; C2-C3-C4-C5 -62°; C3-C4-C5-C6 -58°; C4-C5-C6-C7 -68° | 0.73 |
| 4 | Si1-C2-C3-C4 174°; C2-C3-C4-C5 64°; C3-C4-C5-C6 61°; C4-C5-C6-C7 71° | 0.76 |
| 5 | Si1-C2-C3-C4 176°; C2-C3-C4-C5 65°; C3-C4-C5-C6 177°; C4-C5-C6-C7 -92° | 2.38 |

### CN(C)[C@](C)(O)C[C@H]1CN1

| conformer | shape | relative energy (kJ/mol) |
| --- | --- | --- |
| 1 | C1-N2-C4-C5 -177°; N2-C4-O6-H20 52°; N2-C4-C7-C8 -169°; C4-C7-C8-C9 -134° | 0.00 |
| 2 | C1-N2-C4-C5 -50°; N2-C4-O6-H20 49°; N2-C4-C7-C8 -179°; C4-C7-C8-C9 96° | 3.68 |
| 3 | C1-N2-C4-C5 57°; N2-C4-O6-H20 81°; N2-C4-C7-C8 -162°; C4-C7-C8-C9 -134° | 4.26 |
| 4 | C1-N2-C4-C5 54°; N2-C4-O6-H20 75°; N2-C4-C7-C8 -55°; C4-C7-C8-C9 -155° | 4.63 |
| 5 | C1-N2-C4-C5 -76°; N2-C4-O6-H20 -46°; N2-C4-C7-C8 169°; C4-C7-C8-C9 99° | 4.77 |

### CC(=O)Nc1cccc(OCOC(C)=O)c1

| conformer | shape | relative energy (kJ/mol) |
| --- | --- | --- |
| 1 | C1-C2-N4-C5 178°; C2-N4-C5-C6 176°; C8-C9-O10-C11 -172°; C9-O10-C11-O12 -74°; O10-C11-O12-C13 -83° | 0.00 |
| 2 | C1-C2-N4-C5 177°; C2-N4-C5-C6 3°; C8-C9-O10-C11 12°; C9-O10-C11-O12 -75°; O10-C11-O12-C13 -82° | 2.15 |
| 3 | C1-C2-N4-C5 -178°; C2-N4-C5-C6 180°; C8-C9-O10-C11 13°; C9-O10-C11-O12 -79°; O10-C11-O12-C13 -177° | 6.83 |
| 4 | C1-C2-N4-C5 -176°; C2-N4-C5-C6 -3°; C8-C9-O10-C11 -8°; C9-O10-C11-O12 77°; O10-C11-O12-C13 -179° | 6.89 |
| 5 | C1-C2-N4-C5 -176°; C2-N4-C5-C6 -6°; C8-C9-O10-C11 -169°; C9-O10-C11-O12 -78°; O10-C11-O12-C13 -173° | 8.29 |

### CC(C)(c1ccccc1C#Cc1nnc[nH]1)S(C)(=O)=O

| conformer | shape | relative energy (kJ/mol) |
| --- | --- | --- |
| 1 | C1-C2-C4-C5 -11°; C1-C2-S17-C18 80°; hydrogen bond N16-H···O19 2.03 Å | 0.00 |
| 2 | C1-C2-C4-C5 -138°; C1-C2-S17-C18 69°; hydrogen bond N16-H···O19 2.04 Å | 9.99 |
| 3 | C1-C2-C4-C5 -27°; C1-C2-S17-C18 -178° | 15.11 |